Computed positions (Å), relaxed molecules. Atoms in the order of the SMILES, hydrogens last

COCCc1cccs1:

19
COCCc1cccs1
C -1.825 0.456 -3.015
O -1.626 0.985 -1.725
C -0.737 0.191 -0.975
C -0.557 0.838 0.387
C 0.387 0.059 1.248
C 1.732 0.247 1.412
C 2.334 -0.721 2.262
C 1.433 -1.633 2.731
S -0.143 -1.314 2.140
H -2.506 1.120 -3.538
H -2.265 -0.545 -2.968
H -0.883 0.398 -3.568
H 0.231 0.115 -1.485
H -1.134 -0.826 -0.864
H -1.533 0.933 0.863
H -0.164 1.845 0.247
H 2.268 1.058 0.940
H 3.382 -0.738 2.516
H 1.606 -2.465 3.392

NC(=O)/C=C\C=N\c1ccc([N+](=O)[O-])cc1:

25
NC(=O)/C=C\C=N\c1ccc([N+](=O)[O-])cc1
N 3.396 3.425 2.323
C 2.615 2.471 1.750
O 2.130 2.616 0.642
C 2.436 1.258 2.595
C 1.631 0.223 2.309
C 0.770 0.092 1.141
N 0.098 -0.992 1.008
C -0.705 -1.124 -0.139
C -0.283 -0.710 -1.407
C -1.110 -0.886 -2.508
C -2.351 -1.473 -2.322
N -3.228 -1.655 -3.481
O -2.810 -1.291 -4.572
O -4.325 -2.160 -3.290
C -2.787 -1.906 -1.077
C -1.949 -1.742 0.012
H 3.527 4.287 1.826
H 3.746 3.339 3.256
H 3.010 1.218 3.513
H 1.588 -0.613 2.996
H 0.718 0.920 0.439
H 0.695 -0.271 -1.532
H -0.805 -0.581 -3.496
H -3.758 -2.365 -0.983
H -2.245 -2.080 0.994